**Computed acidities (gas phase, 298.15 K, from a machine-learned potential, ±0.4 kcal/mol)**

CC(=O)COC(C)=S:

ion formed: atom, deprotonation enthalpy (kcal/mol)
- CC(=O)[CH-]OC(C)=S: C, 353.4
- [CH2-]C(=O)COC(C)=S: C, 358.7

CCC(C)(N)O:

- CCC(C)(N)[O-]: O, 370.0
- CCC(C)([NH-])O: N, 382.5

CC(C)(F)CN:

- CC(C)(F)C[NH-]: N, 390.2

mercaptoacetylene (C#CS):

- C#C[S-]: S, 331.3
- [C-]#CS: C, 371.1

ClC1CCNC1:

- ClC1CC[N-]C1: N, 380.7

NCS(=O)(=O)NCF:

- NCS(=O)(=O)[N-]CF: N, 334.5
- N[CH-]S(=O)(=O)NCF: C, 366.5